## Vibrations, calculated (isolated molecules, harmonic)

### C=CC[C@@H]1C(=O)NC(=O)[C@H]1CC, C9H13NO2

Vibrational wavenumbers, cm⁻¹: 32, 71, 76, 103, 133, 162, 181, 228, 268, 303, 345, 387, 422, 496, 547, 599, 629, 648, 664, 708, 763, 789, 851, 871, 916, 943, 945, 967, 1004, 1030, 1069, 1083, 1127, 1145, 1178, 1199, 1237, 1254, 1279, 1308, 1322, 1334, 1345, 1355, 1375, 1387, 1391, 1421, 1459, 1485, 1499, 1509, 1515, 1694, 1797, 1839, 3030, 3036, 3038, 3045, 3052, 3089, 3100, 3112, 3121, 3140, 3149, 3236, 3622
Zero-point energy: 553.0 kJ/mol
Entropy at 298.15 K (vibrations below 60 cm^-1 counted as 60): 456.0 J/(mol K)
Rotational constants (GHz): 0.966, 0.876, 0.629

### C=CC[C@@H]1C(=O)NC(=O)[C@H]1CO, C8H11NO3

Vibrational wavenumbers, cm⁻¹: 37, 72, 80, 90, 135, 152, 181, 263, 287, 338, 382, 407, 424, 527, 572, 598, 634, 649, 662, 705, 763, 854, 873, 924, 942, 944, 979, 1016, 1023, 1057, 1100, 1135, 1139, 1190, 1217, 1241, 1261, 1296, 1314, 1326, 1348, 1367, 1373, 1378, 1408, 1415, 1461, 1493, 1508, 1695, 1795, 1839, 3034, 3040, 3049, 3061, 3089, 3123, 3139, 3147, 3237, 3622, 3828
Zero-point energy: 491.9 kJ/mol
Entropy at 298.15 K (vibrations below 60 cm^-1 counted as 60): 452.1 J/(mol K)
Rotational constants (GHz): 1.134, 0.796, 0.567

### C=CC[C@@H]1C(=O)NC(=O)[C@H]1COC, C9H13NO3

Vibrational wavenumbers, cm⁻¹: 22, 60, 72, 83, 105, 126, 139, 170, 224, 278, 282, 310, 341, 416, 426, 544, 583, 598, 632, 653, 663, 715, 767, 842, 886, 927, 940, 941, 974, 1019, 1040, 1065, 1076, 1124, 1153, 1175, 1190, 1201, 1222, 1239, 1259, 1267, 1304, 1321, 1327, 1353, 1367, 1378, 1384, 1417, 1460, 1481, 1494, 1501, 1510, 1526, 1694, 1800, 1842, 2994, 3002, 3035, 3042, 3061, 3062, 3068, 3091, 3138, 3146, 3146, 3235, 3624
Zero-point energy: 565.5 kJ/mol
Entropy at 298.15 K (vibrations below 60 cm^-1 counted as 60): 483.8 J/(mol K)
Rotational constants (GHz): 0.825, 0.679, 0.495

### C=CC[C@@H]1C(=O)NC(=O)[C@H]1[N+](=O)[O-], C7H8N2O4

Vibrational wavenumbers, cm⁻¹: 27, 40, 73, 76, 137, 154, 158, 230, 251, 351, 406, 438, 453, 544, 562, 613, 640, 654, 689, 723, 773, 791, 857, 892, 941, 956, 965, 998, 1030, 1060, 1088, 1173, 1189, 1222, 1258, 1288, 1319, 1325, 1345, 1355, 1378, 1380, 1403, 1461, 1487, 1622, 1694, 1817, 1861, 3053, 3069, 3105, 3123, 3143, 3156, 3240, 3620
Zero-point energy: 410.6 kJ/mol
Entropy at 298.15 K (vibrations below 60 cm^-1 counted as 60): 458.6 J/(mol K)
Rotational constants (GHz): 0.985, 0.732, 0.554

### C=CC[C@@H]1C(=O)NC(=O)[C@@H]1[SiH3], C7H11NO2Si

Vibrational wavenumbers, cm⁻¹: 49, 88, 120, 133, 146, 154, 185, 218, 261, 367, 408, 498, 542, 554, 582, 592, 618, 644, 656, 704, 737, 802, 883, 918, 929, 931, 942, 956, 962, 970, 1021, 1045, 1058, 1138, 1166, 1186, 1222, 1248, 1298, 1331, 1336, 1362, 1373, 1406, 1461, 1488, 1695, 1792, 1834, 2251, 2277, 2289, 3017, 3030, 3064, 3090, 3150, 3158, 3240, 3627
Zero-point energy: 443.9 kJ/mol
Entropy at 298.15 K (vibrations below 60 cm^-1 counted as 60): 442.0 J/(mol K)
Rotational constants (GHz): 1.200, 0.843, 0.601

### C=CC[C@@H]1C(=O)NC(=O)[C@@H]1c1ccc(C#N)cc1, C14H12N2O2

Vibrational wavenumbers, cm⁻¹: 28, 37, 44, 84, 90, 111, 134, 140, 163, 176, 262, 276, 294, 359, 404, 407, 426, 452, 481, 547, 557, 560, 594, 646, 648, 650, 664, 684, 723, 758, 784, 828, 846, 854, 891, 930, 940, 946, 948, 977, 990, 1015, 1034, 1042, 1105, 1131, 1149, 1198, 1203, 1220, 1226, 1227, 1244, 1278, 1296, 1320, 1328, 1339, 1352, 1367, 1371, 1380, 1448, 1461, 1492, 1548, 1613, 1660, 1696, 1803, 1844, 2281, 3026, 3052, 3103, 3107, 3137, 3144, 3176, 3192, 3211, 3212, 3236, 3618
Zero-point energy: 611.4 kJ/mol
Entropy at 298.15 K (vibrations below 60 cm^-1 counted as 60): 531.8 J/(mol K)
Rotational constants (GHz): 0.668, 0.290, 0.247